**Calculated electron affinities of radicals (isolated molecules, 298.15 K, ±2 kJ/mol)**

{"radical": "[CH2]S(=O)(=O)C=CC(=C)[Si](C)(C)C", "anion": "C=C(C=CS([CH2-])(=O)=O)[Si](C)(C)C", "electron_affinity_kj_per_mol": 223}
{"radical": "[CH2]S(=O)(=O)CC(=O)OC", "anion": "[CH2-]S(=O)(=O)CC(=O)OC", "electron_affinity_kj_per_mol": 236}
{"radical": "Nc1nnc(S(=O)(=O)[C]2CCCOC2)c(OC(F)(F)F)n1", "anion": "Nc1nnc(S(=O)(=O)[C-]2CCCOC2)c(OC(F)(F)F)n1", "electron_affinity_kj_per_mol": 239}
{"radical": "COC(=O)[CH]S(C)(=O)=O", "anion": "COC(=O)[CH-]S(C)(=O)=O", "electron_affinity_kj_per_mol": 301}
{"radical": "[NH]c1nnc(S(=O)(=O)C2CCCOC2)c(OC(F)(F)F)n1", "anion": "[NH-]c1nnc(S(=O)(=O)C2CCCOC2)c(OC(F)(F)F)n1", "electron_affinity_kj_per_mol": 386}